Reaction enthalpies from bond strengths (calculated, gas phase, 298.15 K, bond dissociation enthalpies in kJ/mol, from a machine-learned potential, ±1.9 kJ/mol)

O=CCCBr + methane (C) → CCCC=O + hydrogen bromide (Br): ΔH -7.3 kJ/mol
  broken: C-Br in O=CCCBr 293.5, C-H in methane (C) 438.0
  formed: C-C in CCCC=O 374.1, Br-H in hydrogen bromide (Br) 364.7

O=CCCC(F)(F)F + hydrogen bromide (Br) → O=CCCBr + fluoroform (FC(F)F): ΔH 48.8 kJ/mol
  broken: C-C in O=CCCC(F)(F)F 423.7, Br-H in hydrogen bromide (Br) 364.7
  formed: C-Br in O=CCCBr 293.5, C-H in fluoroform (FC(F)F) 446.1